**Electron affinities of radicals, calculated (isolated molecules, 298.15 K, ±2 kJ/mol)**

{"radical": "CSc1cc(C([NH])=O)cc(O)n1", "anion": "CSc1cc(C([NH-])=O)cc(O)n1", "electron_affinity_kj_per_mol": 325}
{"radical": "CSc1cc(C(N)=O)cc([O])n1", "anion": "CSc1cc(C(N)=O)cc([O-])n1", "electron_affinity_kj_per_mol": 292}